Deprotonation enthalpies of CN(C)c1cc2cccc(C#N)c2[nH]1, computed (isolated molecules, 298.15 K, from a machine-learned potential, ±2 kJ/mol)

ion formed: atom, deprotonation enthalpy (kJ/mol)
CN(C)c1cc2cccc(C#N)c2[n-]1: N, 1407.3